Heats of reaction, calculated (gas phase, 298.15 K, ±0.9 kcal/mol)

reaction,type,heat of reaction (kcal/mol)
CN(C)C1CC(c2ccccc2)OC1=O + ClCl ⇌ CN(C)C1CC(c2cccc(Cl)c2)OC1=O + Cl,chlorination of the aromatic ring,-29.2
CN(C)C1CC(c2ccccc2)OC1=O + ClCl ⇌ CN(C)C1CC(c2ccc(Cl)cc2)OC1=O + Cl,chlorination of the aromatic ring,-29.2
CN(C)C1CC(c2ccccc2)OC1=O + O[N+](=O)[O-] ⇌ CN(C)C1CC(c2cccc([N+](=O)[O-])c2)OC1=O + O,nitration of the aromatic ring with nitric acid,-30.1
CN(C)C1CC(c2ccccc2)OC1=O + O[N+](=O)[O-] ⇌ CN(C)C1CC(c2ccc([N+](=O)[O-])cc2)OC1=O + O,nitration of the aromatic ring with nitric acid,-30.1